## Reaction thermochemistry, calculated (isolated molecules, 298.15 K, ±1.7 to 4 kJ/mol)

| reaction | type | ΔH (kJ/mol) | Gibbs energy of reaction (kJ/mol) | log10 K |
| --- | --- | --- | --- | --- |
| acetonitrile (CC#N) + CN=C(C)C -> CN=C(C)CC#N + methane (C) | reverse of the exchange of groups with methane | -2.1 | 1.6 | -0.3 |
| CN=C(C)CC(N)=O -> CN=C(C)CC#N + water (O) | reverse of the addition of water to the C≡N bond | 81.8 | 32.0 | -5.6 |
| CNC(C)CC#N -> CN=C(C)CC#N + hydrogen ([H][H]) | reverse of the hydrogenation of the C=N bond | 90.8 | 48.8 | -8.6 |
| CN=C(CCl)CC#N + hydrogen chloride (Cl) -> CN=C(C)CC#N + chlorine (ClCl) | reverse of the chlorination of a saturated carbon | 104.9 | 101.0 | -17.7 |
| CN=C(C)C + carbon dioxide (O=C=O) -> CN=C(C)CC(=O)O | reverse of the loss of carbon dioxide | 23.5 | 68.9 | -12.1 |
| acetic acid (CC(=O)O) + CN=C(C)C -> CN=C(C)CC(=O)O + methane (C) | reverse of the exchange of groups with methane | -14.6 | -2.6 | 0.4 |
| CN=C(C)C(Cl)C(=O)O + hydrogen chloride (Cl) -> CN=C(C)CC(=O)O + chlorine (ClCl) | reverse of the chlorination of a saturated carbon | 99.0 | 96.0 | -16.8 |
| CNC(C)CC(=O)O -> CN=C(C)CC(=O)O + hydrogen ([H][H]) | reverse of the hydrogenation of the C=N bond | 76.3 | 35.9 | -6.3 |
| CC(=O)CC(C)=NCCl + hydrogen chloride (Cl) -> CN=C(C)CC(C)=O + chlorine (ClCl) | reverse of the chlorination of a saturated carbon | 121.5 | 116.8 | -20.5 |
| CN=C(C)CC(C)=NC + water (O) -> CN=C(C)CC(C)=O + methylamine (CN) | reverse of the imine formation with methylamine | 2.9 | -3.5 | 0.6 |
| CN=C(C)CC(=O)CCl + hydrogen chloride (Cl) -> CN=C(C)CC(C)=O + chlorine (ClCl) | reverse of the chlorination of a saturated carbon | 102.5 | 100.1 | -17.5 |
| CN=C(C)CC(C)=NO + water (O) -> CN=C(C)CC(C)=O + hydroxylamine (NO) | reverse of the oxime formation | 47.4 | 41.6 | -7.3 |
| CN=C(C)CC(O)Cl + hydrogen chloride (Cl) -> CN=C(C)CCO + chlorine (ClCl) | reverse of the chlorination of a saturated carbon | 146.0 | 143.1 | -25.1 |
| CC(CCO)=NCCl + hydrogen chloride (Cl) -> CN=C(C)CCO + chlorine (ClCl) | reverse of the chlorination of a saturated carbon | 119.5 | 115.8 | -20.3 |
| C=CC(C)=NC + water (O) -> CN=C(C)CCO | reverse of the loss of water | -43.2 | 4.7 | -0.8 |
| CN=C(C)CC=O + hydrogen ([H][H]) -> CN=C(C)CCO | reverse of the loss of hydrogen from the alcohol | -86.5 | -48.2 | 8.4 |
| CN=C(C)CO + hydrogen chloride (Cl) -> CN=C(C)CCl + water (O) | reverse of the exchange of chlorine for hydroxyl | -7.8 | -11.0 | 1.9 |
| CC(CCl)=NCCl + hydrogen chloride (Cl) -> CN=C(C)CCl + chlorine (ClCl) | reverse of the chlorination of a saturated carbon | 118.4 | 115.4 | -20.2 |
| CC=NC + chloroethane (CCCl) -> CN=C(C)CCl + methane (C) | reverse of the exchange of groups with methane | -13.4 | -7.8 | 1.4 |
| CNC(C)CCl -> CN=C(C)CCl + hydrogen ([H][H]) | reverse of the hydrogenation of the C=N bond | 90.4 | 50.2 | -8.8 |
| CC=NC + ethanol (CCO) -> CN=C(C)CO + methane (C) | reverse of the exchange of groups with methane | -32.4 | -25.5 | 4.5 |
| CN=C(CO)CCl + hydrogen chloride (Cl) -> CN=C(C)CO + chlorine (ClCl) | reverse of the chlorination of a saturated carbon | 101.7 | 99.1 | -17.4 |
| CNC(C)CO -> CN=C(C)CO + hydrogen ([H][H]) | reverse of the hydrogenation of the C=N bond | 77.3 | 37.3 | -6.5 |
| CN=C(C)C=O + hydrogen ([H][H]) -> CN=C(C)CO | reverse of the loss of hydrogen from the alcohol | -80.9 | -43.9 | 7.7 |
| ethane (CC) + CN=CCOc1ccccc1 -> CN=C(C)COc1ccccc1 + methane (C) | reverse of the exchange of groups with methane | -26.6 | -24.6 | 4.3 |
| CN=C(C)COc1ccccc1[N+](=O)[O-] + water (O) -> CN=C(C)COc1ccccc1 + nitric acid (O[N+](=O)[O-]) | reverse of the nitration of the aromatic ring with nitric acid | 108.4 | 102.7 | -18.0 |
| CN=C(C)COc1cccc(Cl)c1 + hydrogen chloride (Cl) -> CN=C(C)COc1ccccc1 + chlorine (ClCl) | reverse of the chlorination of the aromatic ring | 123.5 | 121.2 | -21.2 |
| CN=C(C)COc1cccc([N+](=O)[O-])c1 + water (O) -> CN=C(C)COc1ccccc1 + nitric acid (O[N+](=O)[O-]) | reverse of the nitration of the aromatic ring with nitric acid | 128.5 | 122.8 | -21.5 |
| CN=C(C)Cc1ccc([N+](=O)[O-])cc1 + water (O) -> CN=C(C)Cc1ccccc1 + nitric acid (O[N+](=O)[O-]) | reverse of the nitration of the aromatic ring with nitric acid | 129.2 | 123.1 | -21.6 |
| CN=C(C)Cc1ccccc1[N+](=O)[O-] + water (O) -> CN=C(C)Cc1ccccc1 + nitric acid (O[N+](=O)[O-]) | reverse of the nitration of the aromatic ring with nitric acid | 122.5 | 115.3 | -20.2 |
| CN=C(C)C + toluene (Cc1ccccc1) -> CN=C(C)Cc1ccccc1 + methane (C) | reverse of the exchange of groups with methane | -12.5 | -0.6 | 0.1 |
| CNC(C)Cc1ccccc1 -> CN=C(C)Cc1ccccc1 + hydrogen ([H][H]) | reverse of the hydrogenation of the C=N bond | 81.3 | 41.0 | -7.2 |
| CNC(C)F -> CN=C(C)F + hydrogen ([H][H]) | reverse of the hydrogenation of the C=N bond | 81.6 | 42.3 | -7.4 |
| CC(F)=NCCl + hydrogen chloride (Cl) -> CN=C(C)F + chlorine (ClCl) | reverse of the chlorination of a saturated carbon | 113.2 | 110.0 | -19.3 |
| ethane (CC) + CN=CF -> CN=C(C)F + methane (C) | reverse of the exchange of groups with methane | -44.0 | -43.4 | 7.6 |
| ethane (CC) + CN=CN -> CN=C(C)N + methane (C) | reverse of the exchange of groups with methane | -28.5 | -25.8 | 4.5 |
| CN=C(N)CCl + hydrogen chloride (Cl) -> CN=C(C)N + chlorine (ClCl) | reverse of the chlorination of a saturated carbon | 114.6 | 112.4 | -19.7 |
| CNC(C)N -> CN=C(C)N + hydrogen ([H][H]) | reverse of the hydrogenation of the C=N bond | 44.1 | 6.8 | -1.2 |
| CC(N)=NCCl + hydrogen chloride (Cl) -> CN=C(C)N + chlorine (ClCl) | reverse of the chlorination of a saturated carbon | 134.0 | 131.2 | -23.0 |
| CNC(C)N(C)C -> CN=C(C)N(C)C + hydrogen ([H][H]) | reverse of the hydrogenation of the C=N bond | 57.9 | 18.7 | -3.3 |
| CC(=NCCl)N(C)C + hydrogen chloride (Cl) -> CN=C(C)N(C)C + chlorine (ClCl) | reverse of the chlorination of a saturated carbon | 133.6 | 131.1 | -23.0 |
| CN=C(C)N(C)CCl + hydrogen chloride (Cl) -> CN=C(C)N(C)C + chlorine (ClCl) | reverse of the chlorination of a saturated carbon | 141.2 | 138.1 | -24.2 |
| ethane (CC) + CN=CN(C)C -> CN=C(C)N(C)C + methane (C) | reverse of the exchange of groups with methane | -11.4 | -8.2 | 1.4 |
| CN=C(C)NC(=O)CCl + hydrogen chloride (Cl) -> CN=C(C)NC(C)=O + chlorine (ClCl) | reverse of the chlorination of a saturated carbon | 109.6 | 105.8 | -18.5 |
| CC(=O)NC(C)=NCCl + hydrogen chloride (Cl) -> CN=C(C)NC(C)=O + chlorine (ClCl) | reverse of the chlorination of a saturated carbon | 125.0 | 120.9 | -21.2 |
| acetic acid (CC(=O)O) + CN=C(C)N -> CN=C(C)NC(C)=O + water (O) | reverse of the hydrolysis of the C(=O)-N bond | 5.2 | 9.2 | -1.6 |
| ethane (CC) + CN=CNC(C)=O -> CN=C(C)NC(C)=O + methane (C) | reverse of the exchange of groups with methane | -15.3 | -12.8 | 2.2 |